**Calculated enthalpies of isomers (isolated molecules, 298.15 K)**

C11H11F3N4O2S (±0.9 kcal/mol):

| isomer | enthalpy above the lowest of these (kcal/mol) |
| --- | --- |
| CSc1c(OCOC(F)(F)F)c(CN)cc2nncnc12 | 14.5 |
| CNc1ccc(C(F)(F)F)c(S(=O)(=O)Nc2cc[nH]n2)c1 | 0.0 |
| C/C(=C/C[C@H](Oc1cc[nH]c1)OC(F)(F)F)c1nnns1 | 30.2 |

C8H15NO (±0.5 kcal/mol):

| isomer | enthalpy above the lowest of these (kcal/mol) |
| --- | --- |
| C1COC[C@H]2CCN[C@@H]2C1 | 16.3 |
| CO[C@]12CC[C@H]1CCCN2 | 25.4 |
| CC(C)(C)C/C=N/CC=O | 17.4 |
| C=C(C)C/C(COC)=N\C | 39.4 |
| C#CC[C@](N)(O)CC(C)C | 33.7 |
| C=CCCCCCC(N)=O | 0.0 |

C7H14S (±0.4 kcal/mol):

| isomer | enthalpy above the lowest of these (kcal/mol) |
| --- | --- |
| C[C@H](S)CCC1CC1 | 27.3 |
| CCC(=S)CC(C)C | 15.6 |
| CS[C@H](C)CC1CC1 | 29.4 |
| C[C@H]1CCCC[C@@H]1S | 0.0 |
| CSCCCC1CC1 | 31.0 |